Calculated bond dissociation enthalpy by substituent (isolated molecules, 298.15 K, ±0.02 eV)

substituent: molecule, product, bond dissociation enthalpy (eV)
- ethyl: CCCNC(=O)OCOC(C)=O, CCCN[C]=O + CC(=O)OC[O], 4.188
- isopropyl: CC(=O)OCOC(=O)NCC(C)C, CC(=O)OC[O] + CC(C)CN[C]=O, 4.197
- tert-butyl: CC(=O)OCOC(=O)NCC(C)(C)C, CC(=O)OC[O] + CC(C)(C)CN[C]=O, 4.199
- mercapto: CC(=O)OCOC(=O)NCS, CC(=O)OC[O] + O=[C]NCS, 4.235
- methylsulfonyl: CC(=O)OCOC(=O)NCS(C)(=O)=O, CC(=O)OC[O] + CS(=O)(=O)CN[C]=O, 4.295

- phenyl: CC(CC(N)=O)Cc1ccccc1, C[CH]Cc1ccccc1 + [CH2]C(N)=O, 3.741
- acetyl: CC(=O)CC(C)CC(N)=O, C[CH]CC(C)=O + [CH2]C(N)=O, 3.770
- methoxy: COCC(C)CC(N)=O, C[CH]COC + [CH2]C(N)=O, 3.783
- amino: CC(CN)CC(N)=O, C[CH]CN + [CH2]C(N)=O, 3.800
- carbamoyl: CC(CC(N)=O)CC(N)=O, C[CH]CC(N)=O + [CH2]C(N)=O, 3.834